Conformers of CC(C)(C)c1cnc(C(=O)[C@@H]2O[C@H]2S(=O)(=O)[C@H](C=O)CN)[nH]1, calculated (isolated molecules, atoms numbered as in the SMILES, hydrogens last, machine-learned potential, ±0.4 kJ/mol):

| conformer | shape | energy above the lowest (kJ/mol) |
| --- | --- | --- |
| 1 | C1-C2-C5-C6 119°; N7-C8-C9-O10 -179°; C8-C9-C11-O12 -146°; O12-C13-S14-O15 51°; C13-S14-C17-C18 67° | 0.00 |
| 2 | C1-C2-C5-C6 122°; N7-C8-C9-O10 -178°; C8-C9-C11-O12 -149°; O12-C13-S14-O15 45°; C13-S14-C17-C18 -68° | 4.07 |
| 3 | C1-C2-C5-C6 -1°; N7-C8-C9-O10 -179°; C8-C9-C11-O12 -144°; O12-C13-S14-O15 179°; C13-S14-C17-C18 -69° | 4.09 |
| 4 | C1-C2-C5-C6 121°; N7-C8-C9-O10 -173°; C8-C9-C11-O12 45°; O12-C13-S14-O15 52°; C13-S14-C17-C18 70° | 4.17 |
| 5 | C1-C2-C5-C6 117°; N7-C8-C9-O10 179°; C8-C9-C11-O12 -152°; O12-C13-S14-O15 166°; C13-S14-C17-C18 -59°; hydrogen bond N21-H···O15 2.30 Å | 12.98 |